Calculated conformers (gas phase, atoms numbered as in the SMILES, hydrogens last, ±0.4 kJ/mol):

CC(C)[C@@H]1[C@@H](N)CC[C@@]1(C)/N=C\c1n[nH]nc1C(C)(C)C:

conformer  shape                                                                                                 ΔE (kJ/mol)
1          C1-C2-C4-C5 -56°; C4-C5-N6-H31 -53°; C8-C9-N11-C12 -86°; N11-C12-C13-N14 58°; N16-C17-C18-C19 -8°     0.00
2          C1-C2-C4-C5 -95°; C4-C5-N6-H31 173°; C8-C9-N11-C12 -37°; N11-C12-C13-N14 -54°; N16-C17-C18-C19 -111°  1.03
3          C1-C2-C4-C5 -177°; C4-C5-N6-H31 -174°; C8-C9-N11-C12 48°; N11-C12-C13-N14 75°; N16-C17-C18-C19 177°   4.68
4          C1-C2-C4-C5 -55°; C4-C5-N6-H31 -56°; C8-C9-N11-C12 43°; N11-C12-C13-N14 63°; N16-C17-C18-C19 -4°      5.61
5          C1-C2-C4-C5 -74°; C4-C5-N6-H31 179°; C8-C9-N11-C12 167°; N11-C12-C13-N14 35°; N16-C17-C18-C19 -128°   6.64

CC(C)[C@@H]1[C@@H](N)CC[C@]1(C)/N=C\c1n[nH]nc1C(C)(C)C:

conformer  shape                                                                                               ΔE (kJ/mol)
1          C1-C2-C4-C5 -58°; C4-C5-N6-H31 -175°; C8-C9-N11-C12 118°; N11-C12-C13-N14 76°; N16-C17-C18-C19 -6°  0.00
2          C1-C2-C4-C5 62°; C4-C5-N6-H31 -65°; C8-C9-N11-C12 169°; N11-C12-C13-N14 50°; N16-C17-C18-C19 -130°  0.21
3          C1-C2-C4-C5 -164°; C4-C5-N6-H31 171°; C8-C9-N11-C12 38°; N11-C12-C13-N14 68°; N16-C17-C18-C19 56°   1.41
4          C1-C2-C4-C5 -95°; C4-C5-N6-H31 62°; C8-C9-N11-C12 65°; N11-C12-C13-N14 -12°; N16-C17-C18-C19 123°   2.57
5          C1-C2-C4-C5 -64°; C4-C5-N6-H31 -59°; C8-C9-N11-C12 167°; N11-C12-C13-N14 58°; N16-C17-C18-C19 164°  5.37

CC(C)[C@@H]1[C@H](N)CC[C@@]1(C)/N=C/c1n[nH]nc1C(C)(C)C:

conformer  shape                                                                                                  ΔE (kJ/mol)
1          C1-C2-C4-C5 176°; C4-C5-N6-H31 -69°; C8-C9-N11-C12 -121°; N11-C12-C13-N14 175°; N16-C17-C18-C19 120°   0.00
2          C1-C2-C4-C5 -48°; C4-C5-N6-H31 177°; C8-C9-N11-C12 -68°; N11-C12-C13-N14 174°; N16-C17-C18-C19 122°    3.27
3          C1-C2-C4-C5 -61°; C4-C5-N6-H31 175°; C8-C9-N11-C12 65°; N11-C12-C13-N14 -175°; N16-C17-C18-C19 119°    6.17
4          C1-C2-C4-C5 -50°; C4-C5-N6-H31 67°; C8-C9-N11-C12 -122°; N11-C12-C13-N14 -17°; N16-C17-C18-C19 4°      7.43
5          C1-C2-C4-C5 -78°; C4-C5-N6-H31 -175°; C8-C9-N11-C12 -179°; N11-C12-C13-N14 -178°; N16-C17-C18-C19 -1°  14.35

CC(C)[C@@H]1[C@H](N)CC[C@@H]2C[C@]21Cl:

conformer  shape                                                                                                                                    ΔE (kJ/mol)
1          C1-C2-C4-C5 -61°; C4-C5-N6-H22 59°; C2 on C4 equatorial; N6 on C5 axial; C10 on C9 equatorial; C10 on C11 equatorial; Cl12 on C11 axial  0.00
2          C1-C2-C4-C5 -70°; C4-C5-N6-H22 -72°                                                                                                      13.24
3          C1-C2-C4-C5 -73°; C4-C5-N6-H22 -170°                                                                                                     19.20
4          C1-C2-C4-C5 -171°; C4-C5-N6-H22 -79°                                                                                                     27.51
5          C1-C2-C4-C5 41°; C4-C5-N6-H22 -81°                                                                                                       33.77

CC(C)[C@@H]1[C@H](N)CC[C@H]2C[C@@]21Cl:

conformer  shape                                 ΔE (kJ/mol)
1          C1-C2-C4-C5 178°; C4-C5-N6-H22 -175°  0.00
2          C1-C2-C4-C5 79°; C4-C5-N6-H22 65°     12.05
3          C1-C2-C4-C5 72°; C4-C5-N6-H22 -174°   18.54
4          C1-C2-C4-C5 -58°; C4-C5-N6-H22 -81°   23.69

CC(C)[C@@H]1[C@@H](N)c2ccccc2[C@@H]1/C=N/O:

conformer  shape                                                                            ΔE (kJ/mol)
1          C1-C2-C4-C5 -175°; C4-C5-N6-H26 58°; C12-C13-C14-N15 124°; C14-N15-O16-H34 180°  0.00
2          C1-C2-C4-C5 -178°; C4-C5-N6-H26 52°; C12-C13-C14-N15 125°; C14-N15-O16-H34 180°  5.34
3          C1-C2-C4-C5 52°; C4-C5-N6-H26 60°; C12-C13-C14-N15 125°; C14-N15-O16-H34 180°    8.91
4          C1-C2-C4-C5 36°; C4-C5-N6-H26 -68°; C12-C13-C14-N15 134°; C14-N15-O16-H34 178°   9.79
5          C1-C2-C4-C5 -58°; C4-C5-N6-H26 57°; C12-C13-C14-N15 -86°; C14-N15-O16-H34 -180°  12.44